# Electron affinities of radicals (computed, gas phase, 298.15 K, ±2 kJ/mol)

radical: anion, electron affinity (kJ/mol)
- CCC=CC(=O)[CH]C(C)C: CCC=CC(=O)[CH-]C(C)C, 179.2
- CCC=CC(=O)[CH]C(N)=O: CCC=CC(=O)[CH-]C(N)=O, 275.1
- CCC=CC(=O)CC([NH])=O: CCC=CC(=O)CC([NH-])=O, 305.5